Computed geometry (isolated molecules, Å, at the energy minimum)

CP(C)[C@H](O)/C=C/S(C)(=O)=O, C6H13O3PS

Rotational constants (GHz): 1.519, 0.427, 0.401

24
CP(C)[C@H](O)/C=C/S(C)(=O)=O
C -1.54 0.90 1.84
P 0.16 1.45 2.21
C 0.85 -0.06 3.01
C 0.96 1.32 0.51
O 0.56 2.44 -0.27
C 0.61 0.08 -0.21
C -0.18 0.02 -1.28
S -0.63 -1.55 -1.92
C 0.13 -1.59 -3.51
O -2.05 -1.54 -2.12
O -0.02 -2.57 -1.11
H -1.59 -0.11 1.43
H -1.99 1.58 1.12
H -2.12 0.94 2.76
H 0.60 -0.97 2.47
H 0.45 -0.12 4.02
H 1.93 0.03 3.09
H 2.04 1.33 0.69
H 0.64 3.22 0.28
H 1.01 -0.85 0.19
H -0.63 0.88 -1.74
H -0.23 -0.75 -4.10
H -0.17 -2.53 -3.96
H 1.21 -1.54 -3.39

CP(C)[C@H](O)/C=C\S(C)(=O)=O, C6H13O3PS

Rotational constants (GHz): 1.792, 0.476, 0.465

24
CP(C)[C@H](O)/C=C\S(C)(=O)=O
C -3.31 -0.03 -0.40
P -2.10 -0.53 0.88
C -1.35 -1.99 0.05
C -0.78 0.76 0.52
O -0.42 0.91 -0.83
C 0.33 0.56 1.49
C 1.61 0.21 1.33
S 2.45 -0.22 -0.16
C 2.83 1.32 -0.93
O 3.68 -0.84 0.23
O 1.55 -0.94 -1.04
H -2.82 0.10 -1.37
H -3.78 0.91 -0.11
H -4.08 -0.79 -0.47
H -0.45 -2.30 0.58
H -2.07 -2.81 0.10
H -1.10 -1.79 -0.99
H -1.27 1.70 0.80
H 0.07 0.12 -1.11
H 0.03 0.73 2.52
H 2.27 0.12 2.18
H 1.90 1.82 -1.18
H 3.43 1.91 -0.25
H 3.39 1.07 -1.83

C[C@H](O)[C@H]1CCCC[C@@H]1N(N)C(C)(C)C, C12H26N2O

Rotational constants (GHz): 0.772, 0.473, 0.366

41
C[C@H](O)[C@H]1CCCC[C@@H]1N(N)C(C)(C)C
C 0.27 -3.63 -0.52
C 0.39 -2.21 0.02
O 0.33 -2.21 1.45
C -0.70 -1.27 -0.48
C -2.10 -1.74 -0.07
C -3.20 -0.81 -0.56
C -2.95 0.61 -0.08
C -1.57 1.09 -0.53
C -0.46 0.17 -0.01
N 0.90 0.59 -0.38
N 0.96 0.83 -1.77
C 1.60 1.58 0.47
C 3.06 1.61 0.02
C 1.57 1.10 1.92
C 1.03 3.01 0.40
H 0.25 -3.62 -1.61
H 1.12 -4.23 -0.20
H -0.64 -4.11 -0.16
H 1.35 -1.79 -0.30
H 1.00 -2.82 1.77
H -0.64 -1.27 -1.58
H -2.28 -2.75 -0.46
H -2.14 -1.81 1.02
H -3.22 -0.82 -1.66
H -4.17 -1.16 -0.22
H -3.72 1.29 -0.45
H -3.00 0.64 1.01
H -1.54 1.09 -1.62
H -1.41 2.11 -0.20
H -0.50 0.16 1.08
H 0.79 1.81 -1.99
H 1.89 0.61 -2.09
H 3.47 0.60 0.03
H 3.64 2.23 0.70
H 3.17 2.03 -0.98
H 0.59 1.23 2.38
H 1.84 0.05 1.98
H 2.28 1.69 2.51
H 0.06 3.07 0.87
H 0.95 3.36 -0.63
H 1.70 3.69 0.92

C[C@H](O)[C@@H]1CCCC[C@H]1N(N)C(C)(C)C, C12H26N2O

Rotational constants (GHz): 0.777, 0.486, 0.354

41
C[C@H](O)[C@@H]1CCCC[C@H]1N(N)C(C)(C)C
C -0.29 2.09 3.15
C 0.22 1.44 1.88
O 0.35 2.49 0.93
C -0.69 0.31 1.36
C -0.95 -0.72 2.46
C -1.81 -1.89 2.01
C -1.17 -2.58 0.81
C -0.96 -1.58 -0.32
C -0.10 -0.39 0.12
N 0.19 0.59 -0.95
N -0.97 1.21 -1.50
C 1.14 0.24 -2.04
C 2.29 -0.59 -1.48
C 1.70 1.56 -2.56
C 0.50 -0.50 -3.22
H -0.22 1.42 4.01
H -1.33 2.40 3.02
H 0.31 2.97 3.35
H 1.20 0.99 2.07
H 0.60 2.04 0.10
H -1.65 0.77 1.08
H -1.43 -0.22 3.31
H 0.01 -1.09 2.83
H -2.80 -1.52 1.72
H -1.95 -2.59 2.83
H -0.21 -3.00 1.11
H -1.79 -3.41 0.47
H -0.49 -2.08 -1.17
H -1.94 -1.23 -0.66
H 0.87 -0.79 0.44
H -1.72 0.54 -1.62
H -1.28 1.91 -0.83
H 1.98 -1.60 -1.21
H 2.74 -0.11 -0.61
H 3.06 -0.68 -2.25
H 2.25 2.07 -1.76
H 2.38 1.38 -3.39
H 0.90 2.21 -2.89
H 1.24 -0.63 -4.01
H -0.33 0.08 -3.63
H 0.13 -1.49 -2.94

C[C@H](O)[C@@H]1CCCC[C@@H]1N(N)C(C)(C)C, C12H26N2O

Rotational constants (GHz): 0.878, 0.455, 0.366

41
C[C@H](O)[C@@H]1CCCC[C@@H]1N(N)C(C)(C)C
C -1.43 2.92 -1.81
C -1.14 1.75 -0.88
O -1.12 2.28 0.43
C 0.18 1.04 -1.21
C 0.31 0.64 -2.68
C -0.67 -0.46 -3.06
C -0.46 -1.67 -2.16
C -0.54 -1.31 -0.67
C 0.45 -0.20 -0.32
N 0.49 0.21 1.11
N 1.62 1.08 1.30
C 0.52 -0.85 2.18
C 1.58 -1.92 1.91
C -0.87 -1.45 2.37
C 0.86 -0.16 3.51
H -2.27 3.48 -1.41
H -0.57 3.58 -1.85
H -1.67 2.59 -2.82
H -1.97 1.04 -0.97
H -0.79 1.56 1.00
H 0.96 1.78 -1.01
H 0.19 1.51 -3.32
H 1.32 0.27 -2.85
H -1.70 -0.10 -2.96
H -0.54 -0.74 -4.11
H 0.53 -2.09 -2.36
H -1.19 -2.45 -2.38
H -1.56 -1.01 -0.42
H -0.32 -2.21 -0.11
H 1.45 -0.57 -0.59
H 1.33 2.01 1.04
H 2.37 0.80 0.67
H 2.56 -1.46 1.80
H 1.36 -2.50 1.01
H 1.63 -2.61 2.75
H -1.60 -0.64 2.52
H -0.86 -2.06 3.27
H -1.22 -2.07 1.56
H 1.89 0.18 3.54
H 0.70 -0.88 4.31
H 0.21 0.69 3.67

COCc1cnco1, C5H7NO2

Rotational constants (GHz): 4.971, 1.367, 1.284

15
COCc1cnco1
C -0.29 2.15 0.36
O -0.06 1.63 -0.94
C 0.82 0.52 -0.93
C 0.25 -0.68 -0.28
C 0.50 -1.35 0.87
N -0.38 -2.43 0.98
C -1.10 -2.35 -0.09
O -0.79 -1.32 -0.91
H 0.65 2.43 0.84
H -0.81 1.42 0.99
H -0.92 3.02 0.24
H 1.05 0.32 -1.97
H 1.75 0.77 -0.41
H 1.24 -1.14 1.62
H -1.90 -2.99 -0.39